## Conformers of CC(=O)[C@H]1CNCCC[C@H](OC(=O)c2nnn[nH]2)[C@H]1N (calculated, gas phase, atoms numbered as in the SMILES, hydrogens last, from a machine-learned potential, ±0.1 kcal/mol)

| conformer | shape | relative energy (kcal/mol) |
| --- | --- | --- |
| 1 | C1-C2-C4-C5 -177°; C9-C10-O11-C12 130°; C10-O11-C12-O13 3°; O11-C12-C14-N15 -176°; C10-C19-N20-H37 57° | 0.00 |
| 2 | C1-C2-C4-C5 68°; C9-C10-O11-C12 74°; C10-O11-C12-O13 -1°; O11-C12-C14-N15 -1°; C10-C19-N20-H37 -173°; hydrogen bond N20-H···O3 2.12 Å | 0.16 |
| 3 | C1-C2-C4-C5 126°; C9-C10-O11-C12 130°; C10-O11-C12-O13 2°; O11-C12-C14-N15 -176°; C10-C19-N20-H37 38° | 0.38 |
| 4 | C1-C2-C4-C5 87°; C9-C10-O11-C12 100°; C10-O11-C12-O13 -9°; O11-C12-C14-N15 0°; C10-C19-N20-H37 -69° | 0.82 |
| 5 | C1-C2-C4-C5 111°; C9-C10-O11-C12 81°; C10-O11-C12-O13 -4°; O11-C12-C14-N15 -2°; C10-C19-N20-H37 -56°; hydrogen bond N6-H···O3 2.12 Å | 1.56 |